Distorted molecules, calculated positions (pm) and forces (nN, ±0.014). Atoms in the order of the SMILES, hydrogens last

## CC(=O)CC(O)(O)CC#N

Energy above the relaxed shape: 214 zJ

atom x y z Fx Fy Fz
C1 86.0 -202.5 171.4 -4.195 4.780 2.788
C2 5.3 -160.9 52.2 2.371 -0.932 2.664
O3 -93.2 -221.6 21.8 -2.733 -0.782 -1.451
C4 58.0 -46.7 -22.6 -6.785 2.716 -1.767
C5 -65.2 58.6 -42.3 3.150 -2.454 -3.996
O6 -165.8 2.1 -121.6 -1.126 -4.679 2.344
O7 -108.6 92.6 81.4 5.632 -1.405 2.181
C8 -23.0 177.2 -134.4 -0.816 2.332 2.501
C9 84.1 259.8 -71.9 7.481 2.953 2.628
N10 181.7 315.7 -24.7 -7.701 -4.126 -3.507
H11 75.2 -116.0 251.0 0.761 -2.463 -2.500
H12 182.4 -209.1 138.7 4.446 -0.486 -0.517
H13 46.3 -289.6 215.3 -0.388 -1.805 0.572
H14 90.5 -72.3 -118.0 0.514 -1.206 -2.918
H15 132.9 6.3 19.0 4.035 2.257 3.164
H16 -180.7 -95.3 -83.5 0.780 4.175 -1.641
H17 -192.5 121.0 68.8 -6.678 2.409 -0.320
H18 5.0 139.2 -232.6 0.007 0.363 0.252
H19 -111.5 247.9 -140.1 1.243 -1.649 -0.475

## OOCC(F)F

Energy above the relaxed shape: 498 zJ

atom x y z Fx Fy Fz
O1 -165.5 -83.7 18.7 -5.674 -9.258 3.579
O2 -80.0 -93.0 -86.9 5.826 1.296 -1.980
C3 41.6 -40.9 -27.1 6.298 -3.837 -2.262
C4 26.3 102.7 -8.6 4.419 -6.743 16.223
F5 161.5 143.4 71.6 -4.189 -1.800 -1.629
F6 31.3 174.9 -99.2 0.287 10.258 -15.323
H7 -186.5 -198.5 27.9 0.799 8.165 0.282
H8 76.3 -91.7 77.2 -1.924 1.602 -4.260
H9 136.2 -48.7 -108.1 -4.267 -0.517 3.164
H10 -51.9 124.8 57.4 -1.576 0.832 2.206

## C=CCC(=O)C(=O)CCN

Energy above the relaxed shape: 278 zJ

atom x y z Fx Fy Fz
C1 -344.5 92.7 181.3 0.404 1.284 2.281
C2 -212.3 104.9 153.6 -10.065 -7.594 -10.839
C3 -149.2 51.6 21.9 -6.815 -4.697 1.976
C4 -35.6 -40.8 43.3 -0.572 2.176 -4.705
O5 17.3 -55.6 146.1 2.749 -1.361 6.541
C6 23.8 -106.1 -80.0 -4.124 -0.368 -1.674
O7 -55.1 -125.5 -172.0 1.722 -0.067 0.343
C8 165.2 -146.8 -77.8 -1.466 -7.578 1.485
C9 246.3 -44.3 -132.1 4.027 6.445 -0.017
N10 209.6 90.7 -64.2 0.559 -4.357 2.177
H11 -385.1 140.3 279.0 1.102 -1.562 -2.929
H12 -417.2 39.3 117.5 1.055 0.690 0.577
H13 -151.5 147.4 208.0 9.067 6.944 9.240
H14 -232.2 -12.4 -33.9 2.551 2.079 1.530
H15 -124.8 125.7 -45.4 1.221 2.813 -2.281
H16 188.5 -172.5 27.9 0.143 0.468 -1.000
H17 173.9 -246.4 -138.3 -0.162 2.864 1.534
H18 226.6 -27.9 -234.4 -0.862 0.123 -2.037
H19 355.3 -64.1 -130.1 -0.756 -0.114 0.670
H20 266.4 161.7 -101.7 1.186 1.560 -1.235
H21 244.0 81.6 34.3 -0.962 0.254 -1.637